Geometry, calculated (isolated molecules, Å, at the energy minimum):

23
C10H9FO3
H 1.885 -2.881 -1.147
O 1.517 0.516 1.168
H 4.688 -1.245 -2.228
O 3.904 -1.787 -2.073
C 3.120 -1.094 -1.231
H -3.789 0.636 -1.132
C -1.697 0.429 -0.623
C -3.031 0.723 -0.369
C 0.702 0.206 0.057
C -0.731 0.553 0.375
O 3.437 -0.001 -0.813
C 1.891 -1.831 -0.898
C -1.114 0.980 1.642
H -2.763 1.613 2.891
F -4.665 1.432 1.159
C -2.446 1.279 1.914
H 2.420 0.491 0.829
C 0.828 -1.260 -0.318
C -3.377 1.143 0.903
H -1.408 0.103 -1.615
H 1.017 0.803 -0.806
H -0.024 -1.892 -0.094
H -0.364 1.083 2.411

Structure: O=C(O)/C=C\[C@H](O)c1ccc(F)cc1

45
C15H21N7OS
C -1.422 1.355 -1.528
H -2.692 3.140 -1.451
H -5.504 0.487 0.631
H 6.821 -1.735 1.469
C -0.824 -2.191 -0.763
C 2.932 -0.629 -0.272
H -3.246 -3.758 0.200
N 4.665 -0.478 -1.780
C 5.441 -1.133 -0.938
H 0.352 1.969 1.244
H -1.114 4.044 0.009
H 3.298 -1.650 1.603
C 5.959 -2.351 1.215
H -1.814 3.010 1.230
C -1.328 3.006 0.257
C 3.720 -1.335 0.657
N 1.631 -0.297 0.054
C -0.464 0.845 -0.453
H 6.332 -3.246 0.718
C -2.280 2.379 -0.789
C -5.527 1.513 0.994
H -2.009 0.574 -2.011
O -4.360 3.565 0.608
H -5.474 1.506 2.081
C -1.447 -3.032 1.063
N -3.392 1.678 -0.158
N 3.392 -0.227 -1.452
C 5.020 -1.603 0.320
H 6.455 -1.299 -1.280
H 1.251 0.637 -1.738
N -2.378 -3.258 0.128
H 5.467 -2.650 2.137
H -0.843 1.858 -2.307
H -6.466 1.980 0.708
H -1.536 -3.363 2.083
S 0.159 -1.417 -1.980
C -0.052 2.142 0.250
H -3.528 0.706 -0.374
N -2.007 -2.712 -1.055
H 1.214 -0.917 0.736
C -4.391 2.355 0.463
H -1.018 0.222 0.257
H 0.734 2.622 -0.338
C 0.712 0.053 -0.994
N -0.439 -2.362 0.544

Structure: CC(=O)N[C@H]1CC[C@H]([C@@H](Nc2cc(C)cnn2)Sc2nc[nH]n2)C1

25
C12H11NS
C -0.177 -0.695 -2.853
H 1.539 -1.143 -4.350
C -1.603 -2.089 0.410
H -2.383 -1.345 0.501
C 1.124 3.795 1.836
C 0.128 -0.208 0.913
C -0.638 0.521 1.821
C -0.959 -0.902 -1.789
H -1.867 -3.073 0.763
S 1.262 -1.660 -3.151
C -0.191 -1.623 0.582
H -1.799 -0.235 -1.636
H -0.336 -2.898 -1.215
H -0.382 0.097 -3.557
H -0.910 2.397 2.837
C -0.316 1.835 2.132
H 0.503 -2.346 0.990
C 1.232 0.406 0.314
C 0.789 2.435 1.527
C 1.566 1.716 0.615
N 1.395 4.894 2.080
H 2.416 2.191 0.148
C -0.722 -1.974 -0.803
H 1.820 -0.148 -0.406
H -1.492 0.053 2.292

Structure: N#Cc1ccc([C@H]2C[C@H]2/C=C\S)cc1

25
C12H11NS
H -2.741 3.647 1.371
H 2.823 -1.244 -1.972
C 0.089 1.641 1.252
H -1.034 -3.103 -1.990
H 0.322 0.738 3.255
C -0.285 0.166 1.204
C -0.719 -1.601 -0.486
C -0.927 2.629 1.686
C 0.938 -2.262 -2.101
H 0.745 1.957 0.447
H 1.720 0.410 2.129
H -1.715 -1.699 -0.074
S -2.563 2.210 -0.514
C 1.833 -1.341 -1.552
H 2.152 0.148 -0.062
N 1.660 -3.722 -4.117
H -1.282 -0.055 1.561
C 0.681 0.686 2.238
C 0.165 -0.677 0.075
C -2.041 2.910 1.001
C 1.336 -3.070 -3.215
C -0.343 -2.390 -1.563
C 1.446 -0.560 -0.475
H -0.752 3.168 2.610
H -1.506 1.413 -0.707

Structure: N#Cc1ccc([C@H]2C[C@@H]2/C=C\S)cc1

33
C12H13N5O3
H -3.820 -1.237 -2.533
C -0.042 -1.044 0.825
H -0.172 2.714 -0.102
H 0.957 2.307 -2.898
O -0.633 -2.117 0.743
C -0.297 2.604 -1.182
N 0.886 -3.228 2.641
N 1.722 0.252 1.763
H -0.675 3.562 -1.540
H -2.178 -1.666 -0.743
C 1.575 -3.935 3.570
C 1.487 -2.014 2.612
H 1.495 1.427 -1.463
O 1.887 3.467 -1.442
C -2.221 1.740 -2.536
C 1.115 -0.890 1.770
C -3.115 -0.465 -2.260
C -1.284 1.522 -1.530
C -2.195 -0.717 -1.249
C -3.133 0.761 -2.909
H 0.102 -3.464 2.049
H 1.349 -4.951 3.838
H 0.291 0.844 0.346
N 2.541 -3.216 4.087
O 2.771 0.448 2.582
N 2.484 -1.991 3.476
N -0.320 0.071 0.123
C -1.279 0.271 -0.888
H 2.784 3.291 -1.727
C 1.067 2.371 -1.812
H -2.232 2.703 -3.030
H 2.933 -0.375 3.113
H -3.851 0.957 -3.692

Structure: O=C(Nc1ccccc1CCO)/C(=N/O)c1nnc[nH]1

35
C14H19NS
H -1.877 -1.325 1.449
H -2.607 1.248 1.931
H 3.801 -0.982 -0.596
H -4.075 -0.477 -1.689
C -2.264 0.746 1.024
H 2.502 -1.919 0.114
H -0.466 0.274 -1.424
H -2.767 0.697 -1.750
C -3.489 0.284 0.243
C -0.415 -0.728 -0.987
C 2.720 -1.011 -0.456
H -4.215 1.100 0.196
H -0.943 -0.231 2.436
H 0.223 -1.671 -2.791
C 1.808 2.499 1.695
C 2.034 -1.094 -1.818
C 3.275 1.180 0.595
H 2.084 -0.116 -2.303
C 0.592 -1.580 -1.769
C 1.006 0.415 0.775
H -1.741 1.505 0.437
C -0.085 -0.616 0.526
H -0.194 1.820 1.901
H 0.333 -1.588 0.815
C 0.776 1.592 1.488
C 2.316 0.206 0.322
S -2.020 -1.524 -1.337
H -3.969 -0.543 0.771
H 1.623 3.414 2.243
C -1.309 -0.395 1.421
H 4.293 1.023 0.255
C -3.172 -0.141 -1.179
H 2.589 -1.788 -2.452
H 0.576 -2.590 -1.344
N 3.053 2.315 1.259

Structure: c1cc2c(cn1)CCC[C@H]1SCCCC[C@H]21